Molecules relaxed and distorted, calculated positions (Å). Atoms in the order of the SMILES, hydrogens last

COC(=O)CSCN

Relaxed:
17
positions
C 1.94 -2.22 0.30
O 1.45 -1.07 0.99
C 0.24 -0.67 0.59
O -0.42 -1.24 -0.25
C -0.20 0.59 1.28
S 0.20 2.04 0.28
C -0.72 1.66 -1.26
N -2.11 1.33 -1.13
H 1.26 -3.06 0.42
H 2.90 -2.44 0.76
H 2.07 -2.00 -0.76
H -1.28 0.54 1.45
H 0.32 0.72 2.23
H -0.22 0.85 -1.77
H -0.59 2.57 -1.84
H -2.22 0.40 -0.75
H -2.61 1.99 -0.55

4.72 eV higher:
17
positions
C 1.93 -2.23 0.28
O 1.42 -1.08 1.02
C 0.14 -0.75 0.74
O -0.55 -1.19 -0.23
C -0.36 0.50 1.30
S 0.27 2.11 0.32
C -0.77 1.73 -1.22
N -2.15 1.32 -1.10
H 1.33 -2.99 0.48
H 2.85 -2.44 0.68
H 1.94 -1.95 -0.80
H -1.15 0.59 1.30
H 0.43 0.70 2.11
H -0.14 0.97 -1.78
H -0.56 2.59 -1.88
H -2.33 0.31 -0.73
H -2.67 2.12 -0.60

C=C[C@@H](CC#N)OC/C=C\CC

Relaxed:
27
positions
C 2.27 -0.91 -2.82
C 2.16 -1.30 -1.55
C 0.89 -1.22 -0.76
C 0.47 -2.60 -0.27
C -0.83 -2.56 0.40
N -1.87 -2.51 0.90
O 1.04 -0.44 0.40
C 1.13 0.97 0.14
C -0.11 1.54 -0.48
C -1.30 1.57 0.13
C -1.61 1.06 1.50
C -2.32 2.11 2.35
H 1.41 -0.52 -3.35
H 3.20 -0.97 -3.36
H 3.03 -1.67 -1.01
H 0.09 -0.81 -1.39
H 0.41 -3.30 -1.10
H 1.22 -2.97 0.44
H 2.00 1.17 -0.49
H 1.32 1.41 1.12
H -0.03 1.95 -1.48
H -2.14 2.00 -0.41
H -0.69 0.72 1.99
H -2.24 0.17 1.41
H -1.70 2.99 2.48
H -2.57 1.71 3.33
H -3.25 2.43 1.87

5.07 eV higher:
27
positions
C 2.19 -0.96 -2.88
C 2.07 -1.29 -1.66
C 0.87 -1.26 -0.84
C 0.40 -2.60 -0.24
C -0.81 -2.66 0.47
N -1.93 -2.40 0.98
O 0.98 -0.46 0.25
C 1.23 1.15 0.01
C -0.12 1.53 -0.55
C -1.32 1.63 0.06
C -1.57 1.07 1.42
C -2.31 2.21 2.37
H 1.43 -0.49 -3.44
H 3.23 -0.95 -3.34
H 3.18 -1.66 -0.95
H 0.09 -0.79 -1.37
H 0.46 -3.27 -1.18
H 1.25 -3.03 0.30
H 2.00 1.18 -0.57
H 1.35 1.37 1.03
H -0.08 1.87 -1.60
H -2.12 1.92 -0.33
H -0.81 0.77 1.90
H -2.21 0.15 1.39
H -1.76 3.01 2.44
H -2.59 1.74 3.40
H -3.17 2.31 1.88

COC(=O)C[C@@H](C)OC(=O)Cc1ccco1

2.01 eV higher:
30
positions
C 1.59 0.64 -2.20
O 1.80 0.59 -0.78
C 1.14 1.67 -0.19
O 0.70 2.52 -0.66
C 1.45 1.50 1.36
C 1.16 0.14 1.84
C 1.27 -0.04 3.38
O -0.21 -0.22 1.48
C -0.39 -1.52 1.06
O 0.39 -2.44 1.30
C -1.78 -1.66 0.48
C -1.94 -0.98 -0.77
C -1.90 -1.38 -2.11
C -2.01 -0.15 -2.88
C -2.21 0.89 -2.03
O -2.07 0.34 -0.78
H 2.10 1.49 -2.62
H 0.53 0.55 -2.49
H 2.15 -0.26 -2.54
H 0.75 2.19 1.86
H 2.47 1.78 1.56
H 1.86 -0.53 1.39
H 0.54 0.62 3.79
H 1.03 -0.99 3.65
H 2.26 0.16 3.74
H -2.56 -1.21 1.20
H -2.01 -2.72 0.34
H -1.82 -2.42 -2.45
H -2.09 -0.09 -3.96
H -2.32 1.87 -2.12

Relaxed:
30
positions
C 1.63 0.61 -2.21
O 1.79 0.57 -0.78
C 1.24 1.61 -0.13
O 0.68 2.52 -0.68
C 1.43 1.48 1.36
C 1.18 0.07 1.86
C 1.26 -0.04 3.37
O -0.16 -0.25 1.43
C -0.39 -1.52 1.08
O 0.40 -2.42 1.21
C -1.78 -1.67 0.50
C -1.93 -0.95 -0.79
C -1.94 -1.37 -2.08
C -2.11 -0.19 -2.88
C -2.18 0.84 -2.02
O -2.08 0.40 -0.74
H 2.08 1.51 -2.61
H 0.57 0.58 -2.46
H 2.14 -0.27 -2.58
H 0.76 2.19 1.84
H 2.46 1.76 1.60
H 1.86 -0.63 1.39
H 0.55 0.63 3.84
H 1.04 -1.06 3.68
H 2.26 0.21 3.71
H -2.50 -1.27 1.22
H -1.97 -2.73 0.36
H -1.85 -2.39 -2.42
H -2.17 -0.13 -3.96
H -2.29 1.91 -2.14

CN(C)/C=C/C=C/C1CC1

1.90 eV higher:
25
positions
C -2.45 1.29 -2.08
N -2.57 -0.01 -1.59
C -3.17 -0.92 -2.53
C -1.64 -0.50 -0.83
C -0.60 0.23 -0.32
C 0.44 -0.41 0.53
C 1.47 0.14 1.10
C 2.40 -0.49 2.00
C 3.02 0.26 3.25
C 3.84 -0.10 1.94
H -3.30 1.58 -2.65
H -2.44 2.06 -1.23
H -1.61 1.39 -2.78
H -3.29 -1.96 -2.19
H -2.54 -1.16 -3.46
H -4.14 -0.65 -2.96
H -1.73 -1.57 -0.52
H -0.40 1.21 -0.55
H 0.28 -1.43 0.87
H 1.56 1.23 0.94
H 2.28 -1.50 2.24
H 2.73 1.36 3.28
H 3.17 -0.06 4.15
H 4.64 -0.76 2.17
H 4.15 0.84 1.21

Relaxed:
25
positions
C -2.49 1.30 -2.09
N -2.63 -0.05 -1.60
C -3.16 -0.98 -2.57
C -1.60 -0.54 -0.82
C -0.56 0.16 -0.32
C 0.41 -0.45 0.58
C 1.45 0.19 1.13
C 2.42 -0.44 2.03
C 3.00 0.37 3.17
C 3.87 0.01 2.00
H -3.39 1.57 -2.64
H -2.37 1.99 -1.26
H -1.63 1.41 -2.76
H -3.30 -1.96 -2.11
H -2.49 -1.11 -3.44
H -4.13 -0.63 -2.93
H -1.70 -1.59 -0.57
H -0.42 1.20 -0.56
H 0.26 -1.50 0.82
H 1.61 1.24 0.90
H 2.25 -1.49 2.23
H 2.68 1.39 3.26
H 3.18 -0.14 4.11
H 4.63 -0.74 2.14
H 4.12 0.79 1.30

CC(=O)N/C=C/C=C\c1ccc(F)cc1

7.80 eV higher:
27
positions
C 1.01 -2.87 4.38
C 0.21 -2.97 3.12
O -0.54 -3.88 3.05
N 0.16 -1.70 2.19
C -0.52 -1.97 0.94
C -0.40 -0.88 -0.09
C -0.96 -1.06 -1.29
C -1.12 -0.20 -2.12
C -0.47 1.29 -2.19
C 0.04 1.83 -3.23
C 0.62 2.95 -3.27
C 0.73 3.66 -2.03
F 1.28 5.02 -2.05
C 0.14 3.30 -1.04
C -0.61 1.93 -1.01
H 0.31 -2.50 5.02
H 1.71 -2.07 4.29
H 1.33 -3.78 4.64
H 0.93 -1.23 2.37
H -1.19 -2.69 0.89
H 0.27 -0.16 0.31
H -1.83 -1.97 -1.39
H -1.72 -0.33 -3.05
H 0.27 1.14 -4.26
H 1.33 3.41 -4.04
H -0.04 4.07 -0.18
H -1.12 1.79 -0.07

Relaxed:
27
positions
C 0.96 -2.74 4.35
C 0.15 -2.94 3.09
O -0.57 -3.90 2.93
N 0.26 -1.94 2.16
C -0.46 -1.94 0.97
C -0.37 -0.97 0.05
C -1.11 -1.03 -1.19
C -1.15 -0.09 -2.16
C -0.51 1.23 -2.11
C 0.12 1.74 -3.25
C 0.73 2.98 -3.25
C 0.69 3.74 -2.09
F 1.27 4.95 -2.08
C 0.05 3.29 -0.95
C -0.55 2.04 -0.97
H 0.29 -2.42 5.15
H 1.74 -1.99 4.23
H 1.40 -3.69 4.63
H 0.88 -1.17 2.35
H -1.10 -2.80 0.86
H 0.30 -0.13 0.21
H -1.65 -1.96 -1.37
H -1.67 -0.33 -3.07
H 0.15 1.13 -4.15
H 1.23 3.37 -4.13
H 0.02 3.92 -0.08
H -1.09 1.69 -0.10

COCC/C=C/c1ccc(C#N)cc1

2.60 eV higher:
27
positions
C -4.35 0.97 1.41
O -3.12 1.32 0.85
C -3.10 1.06 -0.69
C -1.81 1.48 -1.17
C -0.54 0.99 -0.46
C 0.33 0.19 -1.12
C 1.48 -0.44 -0.51
C 1.67 -0.60 0.82
C 2.68 -1.22 1.43
C 3.83 -1.61 0.55
C 4.93 -2.23 1.08
N 6.00 -2.68 1.50
C 3.74 -1.46 -0.86
C 2.51 -0.90 -1.38
H -4.50 -0.13 1.40
H -5.22 1.43 0.90
H -4.30 1.26 2.54
H -3.16 -0.01 -0.66
H -3.89 1.50 -1.08
H -1.76 2.57 -0.96
H -1.79 1.38 -2.18
H -0.53 1.21 0.69
H 0.21 0.09 -2.21
H 0.80 -0.26 1.59
H 2.89 -1.31 2.44
H 4.45 -1.69 -1.50
H 2.44 -0.66 -2.44

Relaxed:
27
positions
C -4.34 0.97 1.43
O -3.14 1.37 0.82
C -3.11 1.03 -0.54
C -1.80 1.52 -1.13
C -0.61 0.90 -0.47
C 0.32 0.20 -1.12
C 1.51 -0.42 -0.52
C 1.66 -0.60 0.86
C 2.80 -1.17 1.39
C 3.82 -1.60 0.54
C 5.00 -2.19 1.09
N 5.96 -2.67 1.53
C 3.69 -1.45 -0.84
C 2.54 -0.87 -1.36
H -4.49 -0.11 1.35
H -5.20 1.47 0.97
H -4.29 1.25 2.48
H -3.19 -0.06 -0.66
H -3.95 1.49 -1.06
H -1.76 2.61 -1.00
H -1.79 1.31 -2.20
H -0.53 1.05 0.60
H 0.23 0.08 -2.20
H 0.86 -0.29 1.53
H 2.90 -1.30 2.46
H 4.48 -1.78 -1.50
H 2.43 -0.75 -2.43